Conformers of CN[C@@H](CO)Nc1nc(Cl)c([C@@H](CCO)Sc2cncnc2)s1 (computed, gas phase, atoms numbered as in the SMILES, hydrogens last, ±0.1 kcal/mol)

| conformer | shape | relative energy (kcal/mol) |
| --- | --- | --- |
| 1 | C1-N2-C3-C4 -69°; N2-C3-C4-O5 82°; C3-C4-O5-H31 -78°; N2-C3-N6-C7 52°; C3-N6-C7-N8 19° | 0.00 |
| 2 | C1-N2-C3-C4 -180°; N2-C3-C4-O5 63°; C3-C4-O5-H31 166°; N2-C3-N6-C7 155°; C3-N6-C7-N8 153° | 2.32 |
| 3 | C1-N2-C3-C4 123°; N2-C3-C4-O5 -47°; C3-C4-O5-H31 47°; N2-C3-N6-C7 66°; C3-N6-C7-N8 17°; hydrogen bond O5-H···N2 2.16 Å | 2.67 |
| 4 | C1-N2-C3-C4 173°; N2-C3-C4-O5 171°; C3-C4-O5-H31 173°; N2-C3-N6-C7 99°; C3-N6-C7-N8 -15° | 3.08 |
| 5 | C1-N2-C3-C4 -174°; N2-C3-C4-O5 42°; C3-C4-O5-H31 58°; N2-C3-N6-C7 -57°; C3-N6-C7-N8 -23°; hydrogen bond O5-H···N8 1.91 Å | 3.27 |